Relaxed molecules: calculated positions (pm); atoms in the order of the SMILES, hydrogens last

## NCc1ccc(C(F)F)s1

Bonds of each atom but hydrogen, with their lengths:
N1: C2 145.8, H11 101.1, H12 101.2
C2: N1 145.8, C3 150.0, H13 109.6, H14 109.1
C3: C2 150.0, C4 136.7, S10 172.0
C4: C3 136.7, C5 142.1, H15 107.9
C5: C4 142.1, C6 136.5, H16 107.9
C6: C5 136.5, C7 148.1, S10 171.7
C7: C6 148.1, F8 136.1, F9 136.3, H17 108.9
F8: C7 136.1
F9: C7 136.3
S10: C3 172.0, C6 171.7

Positions:
N1 -276.3 -53.3 -132.4
C2 -136.8 -69.5 -171.5
C3 -46.9 -30.4 -58.0
C4 -75.4 -29.8 75.7
C5 35.7 10.3 154.7
C6 145.8 39.5 79.5
C7 277.1 84.8 131.0
F8 377.5 2.7 89.7
F9 308.5 209.0 84.5
S10 115.0 19.2 -88.2
H11 -337.1 -88.2 -205.2
H12 -297.7 44.9 -120.3
H13 -108.4 -12.4 -260.6
H14 -120.9 -174.8 -195.4
H15 -172.2 -57.7 114.3
H16 34.4 17.4 262.4
H17 278.2 88.1 239.8

## CSCC(=O)OC(=O)CCCl

Bonds of each atom but hydrogen, with their lengths:
C1: S2 180.3, H12 108.8, H13 108.7, H14 108.7
S2: C1 180.3, C3 180.8
C3: S2 180.8, C4 149.5, H15 108.8, H16 108.6
C4: C3 149.5, O5 119.0, O6 139.6
O5: C4 119.0
O6: C4 139.6, C7 137.0
C7: O6 137.0, O8 119.6, C9 150.1
O8: C7 119.6
C9: C7 150.1, C10 151.3, H17 109.0, H18 109.1
C10: C9 151.3, Cl11 178.3, H19 108.4, H20 108.4
Cl11: C10 178.3

Positions:
C1 -256.9 57.6 -174.5
S2 -248.9 -95.2 -79.1
C3 -108.4 -174.0 -161.1
C4 12.8 -88.1 -144.5
O5 63.2 -20.0 -228.1
O6 63.6 -96.0 -14.7
C7 84.9 21.7 52.2
O8 38.1 126.4 18.2
C9 169.4 -2.1 173.9
C10 185.7 125.1 254.1
Cl11 286.1 93.2 398.0
H12 -345.3 110.4 -139.3
H13 -169.0 119.1 -157.0
H14 -268.0 35.9 -280.4
H15 -94.3 -269.7 -111.2
H16 -128.1 -188.6 -266.9
H17 123.1 -80.6 233.7
H18 266.2 -40.5 141.5
H19 90.2 163.0 288.8
H20 235.4 202.3 196.4

## CC/C=C/C=N/C(N)=O

Bonds of each atom but hydrogen, with their lengths:
C1: C2 151.9, H10 108.9, H11 109.0, H12 108.8
C2: C1 151.9, C3 149.4, H13 109.3, H14 109.4
C3: C2 149.4, C4 134.0, H15 108.5
C4: C3 134.0, C5 144.7, H16 108.1
C5: C4 144.7, N6 128.2, H17 109.2
N6: C5 128.2, C7 143.5
C7: N6 143.5, N8 135.1, O9 121.4
N8: C7 135.1, H18 100.0, H19 100.2
O9: C7 121.4

C3=C4 E: C2 and C5 on opposite sides
C5=N6 E: C4 and C7 on opposite sides

Positions:
C1 -74.0 -285.8 129.7
C2 -109.6 -259.2 -15.6
C3 -71.6 -124.0 -66.6
C4 -10.3 -27.7 3.6
C5 21.3 99.8 -57.2
N6 80.5 192.3 8.9
C7 103.8 311.6 -67.3
N8 167.9 403.0 8.7
O9 72.0 329.8 -183.0
H10 -123.0 -214.5 195.9
H11 33.5 -278.5 146.0
H12 -105.5 -385.8 158.8
H13 -217.1 -272.2 -30.7
H14 -62.6 -334.2 -79.9
H15 -96.4 -103.2 -170.2
H16 17.6 -41.0 107.2
H17 -6.3 115.9 -161.6
H18 189.7 381.4 103.9
H19 190.2 492.3 -30.8